Reaction energies (calculated, isolated molecules, 298.15 K, ±3 kJ/mol):

| reaction | type | reaction enthalpy (kJ/mol) | Gibbs energy of reaction (kJ/mol) |
| --- | --- | --- | --- |
| [SiH3]C1CCC(c2ccco2)C1 + ClCl → [SiH3]C1CCC(c2cc(Cl)co2)C1 + Cl | chlorination of the aromatic ring | -109.9 | -108.3 |
| [SiH3]C1CCC(c2ccco2)C1 + ClCl → [SiH3]C1CCC(c2occc2Cl)C1 + Cl | chlorination of the aromatic ring | -112.7 | -111.7 |
| O=[N+]([O-])c1nnns1 + 3 [H][H] → Nc1nnns1 + 2 O | reduction of the nitro group with hydrogen | -535.3 | -520.8 |